A relaxed molecule, calculated positions (Å). Atoms in the order of the SMILES, hydrogens last

CO/C=C/[C@H]1C[C@H]1CC(=O)O:

atom x y z
C1 -2.445 1.644 -1.547
O2 -2.912 0.743 -0.558
C3 -1.993 0.357 0.358
C4 -0.718 0.746 0.442
C5 0.212 0.226 1.474
C6 0.094 -1.176 2.008
C7 1.245 -0.818 1.112
C8 1.285 -1.378 -0.291
C9 2.001 -0.440 -1.221
O10 1.500 0.197 -2.112
O11 3.319 -0.358 -0.931
H12 -3.281 1.820 -2.216
H13 -1.607 1.214 -2.098
H14 -2.131 2.587 -1.095
H15 -2.423 -0.347 1.055
H16 -0.312 1.457 -0.265
H17 0.564 0.963 2.185
H18 -0.674 -1.807 1.584
H19 0.292 -1.343 3.056
H20 2.213 -0.709 1.581
H21 0.277 -1.515 -0.676
H22 1.802 -2.338 -0.292
H23 3.691 0.279 -1.553